Bond dissociation enthalpy by substituent (computed, isolated molecules, 298.15 K, ±0.5 kcal/mol):

{"substituent": "cyclopropyl", "molecule": "CC(=O)Oc1cc(C2CC2)no1", "product": "CC(=O)Oc1[c]c(C2CC2)no1 + [H]", "bond_dissociation_enthalpy_kcal_per_mol": 121.5}
{"substituent": "vinyl", "molecule": "C=Cc1cc(OC(C)=O)on1", "product": "C=Cc1[c]c(OC(C)=O)on1 + [H]", "bond_dissociation_enthalpy_kcal_per_mol": 121.8}
{"substituent": "dimethylphosphino", "molecule": "CC(=O)Oc1cc(P(C)C)no1", "product": "CC(=O)Oc1[c]c(P(C)C)no1 + [H]", "bond_dissociation_enthalpy_kcal_per_mol": 121.8}
{"substituent": "benzyl", "molecule": "CC(=O)Oc1cc(Cc2ccccc2)no1", "product": "CC(=O)Oc1[c]c(Cc2ccccc2)no1 + [H]", "bond_dissociation_enthalpy_kcal_per_mol": 122.2}
{"substituent": "H", "molecule": "CC(=O)Oc1ccno1", "product": "CC(=O)Oc1[c]cno1 + [H]", "bond_dissociation_enthalpy_kcal_per_mol": 122.2}
{"substituent": "acetoxy", "molecule": "CC(=O)Oc1cc(OC(C)=O)on1", "product": "CC(=O)Oc1[c]c(OC(C)=O)on1 + [H]", "bond_dissociation_enthalpy_kcal_per_mol": 122.7}
{"substituent": "acetamido", "molecule": "CC(=O)Nc1cc(OC(C)=O)on1", "product": "CC(=O)Nc1[c]c(OC(C)=O)on1 + [H]", "bond_dissociation_enthalpy_kcal_per_mol": 123.0}
{"substituent": "difluoromethyl", "molecule": "CC(=O)Oc1cc(C(F)F)no1", "product": "CC(=O)Oc1[c]c(C(F)F)no1 + [H]", "bond_dissociation_enthalpy_kcal_per_mol": 123.3}
{"substituent": "trifluoromethyl", "molecule": "CC(=O)Oc1cc(C(F)(F)F)no1", "product": "CC(=O)Oc1[c]c(C(F)(F)F)no1 + [H]", "bond_dissociation_enthalpy_kcal_per_mol": 123.3}
{"substituent": "chloro", "molecule": "CC(=O)Oc1cc(Cl)no1", "product": "CC(=O)Oc1[c]c(Cl)no1 + [H]", "bond_dissociation_enthalpy_kcal_per_mol": 123.3}
{"substituent": "fluoro", "molecule": "CC(=O)Oc1cc(F)no1", "product": "CC(=O)Oc1[c]c(F)no1 + [H]", "bond_dissociation_enthalpy_kcal_per_mol": 123.5}
{"substituent": "formyl", "molecule": "CC(=O)Oc1cc(C=O)no1", "product": "CC(=O)Oc1[c]c(C=O)no1 + [H]", "bond_dissociation_enthalpy_kcal_per_mol": 123.6}

{"substituent": "tert-butyl", "molecule": "CC(C)(C)c1cccc(C(=O)CS)c1", "product": "CC(C)(C)c1c[c]cc(C(=O)CS)c1 + [H]", "bond_dissociation_enthalpy_kcal_per_mol": 112.5}
{"substituent": "dimethylamino", "molecule": "CN(C)c1cccc(C(=O)CS)c1", "product": "CN(C)c1c[c]cc(C(=O)CS)c1 + [H]", "bond_dissociation_enthalpy_kcal_per_mol": 112.5}
{"substituent": "ethyl", "molecule": "CCc1cccc(C(=O)CS)c1", "product": "CCc1c[c]cc(C(=O)CS)c1 + [H]", "bond_dissociation_enthalpy_kcal_per_mol": 112.6}
{"substituent": "methyl", "molecule": "Cc1cccc(C(=O)CS)c1", "product": "Cc1c[c]cc(C(=O)CS)c1 + [H]", "bond_dissociation_enthalpy_kcal_per_mol": 112.7}
{"substituent": "phenyl", "molecule": "O=C(CS)c1cccc(-c2ccccc2)c1", "product": "O=C(CS)c1c[c]cc(-c2ccccc2)c1 + [H]", "bond_dissociation_enthalpy_kcal_per_mol": 112.7}
{"substituent": "hydroxymethyl", "molecule": "O=C(CS)c1cccc(CO)c1", "product": "O=C(CS)c1c[c]cc(CO)c1 + [H]", "bond_dissociation_enthalpy_kcal_per_mol": 112.8}
{"substituent": "H", "molecule": "O=C(CS)c1ccccc1", "product": "O=C(CS)c1c[c]ccc1 + [H]", "bond_dissociation_enthalpy_kcal_per_mol": 112.8}
{"substituent": "vinyl", "molecule": "C=Cc1cccc(C(=O)CS)c1", "product": "C=Cc1c[c]cc(C(=O)CS)c1 + [H]", "bond_dissociation_enthalpy_kcal_per_mol": 112.8}
{"substituent": "aminomethyl", "molecule": "NCc1cccc(C(=O)CS)c1", "product": "NCc1c[c]cc(C(=O)CS)c1 + [H]", "bond_dissociation_enthalpy_kcal_per_mol": 112.9}
{"substituent": "cyclopropyl", "molecule": "O=C(CS)c1cccc(C2CC2)c1", "product": "O=C(CS)c1c[c]cc(C2CC2)c1 + [H]", "bond_dissociation_enthalpy_kcal_per_mol": 112.9}
{"substituent": "methylthio", "molecule": "CSc1cccc(C(=O)CS)c1", "product": "CSc1c[c]cc(C(=O)CS)c1 + [H]", "bond_dissociation_enthalpy_kcal_per_mol": 112.9}
{"substituent": "methoxy", "molecule": "COc1cccc(C(=O)CS)c1", "product": "COc1c[c]cc(C(=O)CS)c1 + [H]", "bond_dissociation_enthalpy_kcal_per_mol": 112.9}
{"substituent": "chloro", "molecule": "O=C(CS)c1cccc(Cl)c1", "product": "O=C(CS)c1c[c]cc(Cl)c1 + [H]", "bond_dissociation_enthalpy_kcal_per_mol": 113.0}
{"substituent": "ethynyl", "molecule": "C#Cc1cccc(C(=O)CS)c1", "product": "C#Cc1c[c]cc(C(=O)CS)c1 + [H]", "bond_dissociation_enthalpy_kcal_per_mol": 113.0}
{"substituent": "hydroxy", "molecule": "O=C(CS)c1cccc(O)c1", "product": "O=C(CS)c1c[c]cc(O)c1 + [H]", "bond_dissociation_enthalpy_kcal_per_mol": 113.1}
{"substituent": "methoxycarbonyl", "molecule": "COC(=O)c1cccc(C(=O)CS)c1", "product": "COC(=O)c1c[c]cc(C(=O)CS)c1 + [H]", "bond_dissociation_enthalpy_kcal_per_mol": 113.1}
{"substituent": "acetoxy", "molecule": "CC(=O)Oc1cccc(C(=O)CS)c1", "product": "CC(=O)Oc1c[c]cc(C(=O)CS)c1 + [H]", "bond_dissociation_enthalpy_kcal_per_mol": 113.1}
{"substituent": "trifluoromethyl", "molecule": "O=C(CS)c1cccc(C(F)(F)F)c1", "product": "O=C(CS)c1c[c]cc(C(F)(F)F)c1 + [H]", "bond_dissociation_enthalpy_kcal_per_mol": 113.5}
{"substituent": "cyano", "molecule": "N#Cc1cccc(C(=O)CS)c1", "product": "N#Cc1c[c]cc(C(=O)CS)c1 + [H]", "bond_dissociation_enthalpy_kcal_per_mol": 113.5}
{"substituent": "nitro", "molecule": "O=C(CS)c1cccc([N+](=O)[O-])c1", "product": "O=C(CS)c1c[c]cc([N+](=O)[O-])c1 + [H]", "bond_dissociation_enthalpy_kcal_per_mol": 113.6}

{"substituent": "H", "molecule": "CSC(=O)CC(=O)O", "product": "CSC(=O)[CH]C(=O)O + [H]", "bond_dissociation_enthalpy_kcal_per_mol": 91.1}
{"substituent": "trimethylsilyl", "molecule": "C[Si](C)(C)CSC(=O)CC(=O)O", "product": "C[Si](C)(C)CSC(=O)[CH]C(=O)O + [H]", "bond_dissociation_enthalpy_kcal_per_mol": 91.3}
{"substituent": "amino", "molecule": "NCSC(=O)CC(=O)O", "product": "NCSC(=O)[CH]C(=O)O + [H]", "bond_dissociation_enthalpy_kcal_per_mol": 91.4}
{"substituent": "ethyl", "molecule": "CCCSC(=O)CC(=O)O", "product": "CCCSC(=O)[CH]C(=O)O + [H]", "bond_dissociation_enthalpy_kcal_per_mol": 91.5}
{"substituent": "chloro", "molecule": "O=C(O)CC(=O)SCCl", "product": "O=C(O)[CH]C(=O)SCCl + [H]", "bond_dissociation_enthalpy_kcal_per_mol": 91.9}
{"substituent": "2-furyl", "molecule": "O=C(O)CC(=O)SCc1ccco1", "product": "O=C(O)[CH]C(=O)SCc1ccco1 + [H]", "bond_dissociation_enthalpy_kcal_per_mol": 95.1}
{"substituent": "carboxymethyl", "molecule": "O=C(O)CCSC(=O)CC(=O)O", "product": "O=C(O)[CH]C(=O)SCCC(=O)O + [H]", "bond_dissociation_enthalpy_kcal_per_mol": 95.9}